Enthalpies of isomers of C5H10O2S (calculated, gas phase, 298.15 K, from a machine-learned potential, ±0.4 kcal/mol):

isomer: relative enthalpy (kcal/mol)
CC[C@@H](S)CC(=O)O: 0.0
CC(=O)C[C@@H](S)CO: 18.8
CC(=O)[C@@H](CO)CS: 19.3